**Electron affinities of radicals, calculated (isolated molecules, 298.15 K, from a machine-learned potential, ±0.6 kcal/mol)**

radical: anion; electron affinity (kcal/mol)
O[N]C1CCC2CNc3ccccc3C21: O[N-]C1CCC2CNc3ccccc3C21; 14.5
[O]NC1CCC2CNc3ccccc3C21: [O-]NC1CCC2CNc3ccccc3C21; 18.9
CC(C)(C)C1CCC([NH])C1: CC(C)(C)C1CCC([NH-])C1; 21.5
COc1ncccc1C[NH]: COc1ncccc1C[NH-]; 25.1
[NH]CCN=CCC(F)(F)F: [NH-]CCN=CCC(F)(F)F; 28.6
ONC1CCC2C[N]c3ccccc3C21: ONC1CCC2C[N-]c3ccccc3C21; 37.5
NC(=O)[CH]C(=O)ON=CCc1ccccc1: NC(=O)[CH-]C(=O)ON=CCc1ccccc1; 66.2
[NH]C(=O)CC(=O)ON=CCc1ccccc1: [NH-]C(=O)CC(=O)ON=CCc1ccccc1; 78.6
NCc1c([N]C(=O)c2cccnc2)ccc2ccc(Cl)nc12: NCc1c([N-]C(=O)c2cccnc2)ccc2ccc(Cl)nc12; 79.8